Calculated conformers (gas phase, atoms numbered as in the SMILES, hydrogens last, from a machine-learned potential, ±0.4 kJ/mol)

FC(F)[C@@]1(Oc2cnon2)CCCNC1

conformer: shape | relative energy (kJ/mol)
1: F1-C2-C4-O5 169°; C2-C4-O5-C6 62°; C4-O5-C6-C7 179°; C2 on C4 axial; O5 on C4 equatorial | 0.0
2: F1-C2-C4-O5 64°; C2-C4-O5-C6 -78°; C4-O5-C6-C7 107°; C2 on C4 equatorial; O5 on C4 axial | 0.7
3: F1-C2-C4-O5 -70°; C2-C4-O5-C6 98°; C4-O5-C6-C7 -61°; C2 on C4 equatorial; O5 on C4 axial | 1.6
4: F1-C2-C4-O5 -71°; C2-C4-O5-C6 177°; C4-O5-C6-C7 -172°; C2 on C4 axial; O5 on C4 equatorial | 4.2
5: F1-C2-C4-O5 -63°; C2-C4-O5-C6 -69°; C4-O5-C6-C7 -176° | 10.1

FC(F)[C@@]1(S)CCNCN1

1: F1-C2-C4-S5 -57°; C2-C4-S5-H12 -56°; C2 on C4 equatorial; S5 on C4 axial | 0.0
2: F1-C2-C4-S5 -179°; C2-C4-S5-H12 60°; C2 on C4 equatorial; S5 on C4 axial | 6.5
3: F1-C2-C4-S5 69°; C2-C4-S5-H12 78°; C2 on C4 equatorial; S5 on C4 axial | 9.2
4: F1-C2-C4-S5 61°; C2-C4-S5-H12 -67°; C2 on C4 equatorial; S5 on C4 axial | 9.5
5: F1-C2-C4-S5 70°; C2-C4-S5-H12 -56°; C2 on C4 equatorial; S5 on C4 axial | 13.0

FC(F)[C@@]12CC[C@@H]1SC2

conformer: shape; relative energy (kJ/mol)
1: F1-C2-C4-C5 -47°; 0.0
2: F1-C2-C4-C5 -50°; 0.4

FC(F)[C@@]12CC[C@H]1SC2

1: F1-C2-C4-C5 -33°; 0.0
2: F1-C2-C4-C5 -169°; 13.1
3: F1-C2-C4-C5 -49°; 25.0

FC(F)[C@@]12CCC[C@H]1COCN2

conformer: shape | relative energy (kJ/mol)
1: F1-C2-C4-C5 -47° | 0.0
2: F1-C2-C4-C5 -169°; C2 on C4 axial; C5 on C4 equatorial; C7 on C8 equatorial | 4.3
3: F1-C2-C4-C5 -170° | 11.2
4: F1-C2-C4-C5 -43°; C2 on C4 axial; C5 on C4 equatorial; C7 on C8 equatorial | 15.8
5: F1-C2-C4-C5 -47° | 18.9

FC(F)[C@@]12CCC[C@@H]1N[C@@H](OC(F)(F)F)C[C@@H]2Cl

1: F1-C2-C4-C5 -50°; N9-C10-O11-C12 -87°; C10-O11-C12-F13 56°; C2 on C4 equatorial; C5 on C4 axial; C7 on C8 equatorial; O11 on C10 axial; Cl18 on C17 equatorial | 0.0
2: F1-C2-C4-C5 -49°; N9-C10-O11-C12 -172°; C10-O11-C12-F13 161°; C2 on C4 equatorial; C5 on C4 axial; C7 on C8 equatorial; O11 on C10 axial; Cl18 on C17 equatorial | 6.7
3: F1-C2-C4-C5 -178°; N9-C10-O11-C12 -172°; C10-O11-C12-F13 161°; C2 on C4 equatorial; C5 on C4 axial; C7 on C8 equatorial; O11 on C10 axial; Cl18 on C17 equatorial | 17.5
4: F1-C2-C4-C5 61°; N9-C10-O11-C12 -171°; C10-O11-C12-F13 -80°; C2 on C4 equatorial; C5 on C4 axial; C7 on C8 equatorial; O11 on C10 axial; Cl18 on C17 equatorial | 21.4
5: F1-C2-C4-C5 -55°; N9-C10-O11-C12 -139°; C10-O11-C12-F13 62° | 23.7